**Enthalpies of homolysis, computed (isolated molecules, 298.15 K, some bonds left out, machine-learned potential, ±3 kJ/mol)**

CC(C)(C)C1CCC(S(C)(=O)=O)C([N+](=O)[O-])C1:

bond: radicals formed, enthalpy of homolysis (kJ/mol)
- C-N: CC(C)(C)C1C[CH]C(S(C)(=O)=O)CC1 + O=[N+][O-], 256
- C-S: CC(C)(C)C1CC[CH]C([N+](=O)[O-])C1 + C[S](=O)=O, 295
- C-S: CC(C)(C)C1CCC([S](=O)=O)C([N+](=O)[O-])C1 + methyl radical ([CH3]), 301
- C-C: tert-butyl radical (C[C](C)C) + CS(=O)(=O)C1CC[CH]CC1[N+](=O)[O-], 353
- C-C: methyl radical ([CH3]) + C[C](C)C1CCC(S(C)(=O)=O)C([N+](=O)[O-])C1, 359
- C-H: CC(C)(C)C1CCC(S(C)(=O)=O)[C]([N+](=O)[O-])C1 + hydrogen atom ([H]), 394
- C-H: CC(C)(C)C1CC[C](S(C)(=O)=O)C([N+](=O)[O-])C1 + hydrogen atom ([H]), 403
- C-H: CC(C)(C)[C]1CCC(S(C)(=O)=O)C([N+](=O)[O-])C1 + hydrogen atom ([H]), 410
- C-H: CC(C)(C)C1C[CH]C(S(C)(=O)=O)C([N+](=O)[O-])C1 + hydrogen atom ([H]), 411
- C-H: CC(C)(C)C1[CH]CC(S(C)(=O)=O)C([N+](=O)[O-])C1 + hydrogen atom ([H]), 415
- C-H: CC(C)(C)C1[CH]C([N+](=O)[O-])C(S(C)(=O)=O)CC1 + hydrogen atom ([H]), 420
- C-H: [CH2]C(C)(C)C1CCC(S(C)(=O)=O)C([N+](=O)[O-])C1 + hydrogen atom ([H]), 425
- C-H: [CH2]S(=O)(=O)C1CCC(C(C)(C)C)CC1[N+](=O)[O-] + hydrogen atom ([H]), 437

CC(C)C1CC(C(F)(F)F)CCC1C(F)(F)F:

- C-C: isopropyl radical (C[CH]C) + FC(F)(F)C1[CH]CC(C(F)(F)F)CC1, 353
- C-C: methyl radical ([CH3]) + C[CH]C1CC(C(F)(F)F)CCC1C(F)(F)F, 365
- C-H: C[C](C)C1CC(C(F)(F)F)CCC1C(F)(F)F + hydrogen atom ([H]), 398
- C-H: CC(C)[C]1CC(C(F)(F)F)CCC1C(F)(F)F + hydrogen atom ([H]), 405
- C-C: CC(C)C1[CH]CCC(C(F)(F)F)C1 + F[C](F)F, 410
- C-H: CC(C)C1CC(C(F)(F)F)CC[C]1C(F)(F)F + hydrogen atom ([H]), 410
- C-H: CC(C)C1CC(C(F)(F)F)C[CH]C1C(F)(F)F + hydrogen atom ([H]), 419
- C-H: CC(C)C1CC(C(F)(F)F)[CH]CC1C(F)(F)F + hydrogen atom ([H]), 419
- C-H: CC(C)C1C[C](C(F)(F)F)CCC1C(F)(F)F + hydrogen atom ([H]), 420
- C-H: CC(C)C1[CH]C(C(F)(F)F)CCC1C(F)(F)F + hydrogen atom ([H]), 422
- C-C: CC(C)C1C[CH]CCC1C(F)(F)F + F[C](F)F, 422
- C-F: CC(C)C1CC(C(F)(F)F)CCC1[C](F)F + fluorine atom ([F]), 531
- C-F: CC(C)C1CC([C](F)F)CCC1C(F)(F)F + fluorine atom ([F]), 535

CC(C)C1CC(S(C)(=O)=O)CCC1[N+](=O)[O-]:

- C-N: CC(C)C1[CH]CCC(S(C)(=O)=O)C1 + O=[N+][O-], 262
- C-S: CC(C)C1CC([S](=O)=O)CCC1[N+](=O)[O-] + methyl radical ([CH3]), 300
- C-S: CC(C)C1C[CH]CCC1[N+](=O)[O-] + C[S](=O)=O, 300
- C-C: isopropyl radical (C[CH]C) + CS(=O)(=O)C1C[CH]C([N+](=O)[O-])CC1, 365
- C-C: methyl radical ([CH3]) + C[CH]C1CC(S(C)(=O)=O)CCC1[N+](=O)[O-], 366
- C-H: CC(C)C1CC(S(C)(=O)=O)CC[C]1[N+](=O)[O-] + hydrogen atom ([H]), 399
- C-H: C[C](C)C1CC(S(C)(=O)=O)CCC1[N+](=O)[O-] + hydrogen atom ([H]), 401
- C-H: CC(C)[C]1CC(S(C)(=O)=O)CCC1[N+](=O)[O-] + hydrogen atom ([H]), 405
- C-H: CC(C)C1[CH]C(S(C)(=O)=O)CCC1[N+](=O)[O-] + hydrogen atom ([H]), 410
- C-H: CC(C)C1C[C](S(C)(=O)=O)CCC1[N+](=O)[O-] + hydrogen atom ([H]), 410
- C-H: CC(C)C1CC(S(C)(=O)=O)[CH]CC1[N+](=O)[O-] + hydrogen atom ([H]), 418
- C-H: CC(C)C1CC(S(C)(=O)=O)C[CH]C1[N+](=O)[O-] + hydrogen atom ([H]), 422
- C-H: [CH2]C(C)C1CC(S(C)(=O)=O)CCC1[N+](=O)[O-] + hydrogen atom ([H]), 427
- C-H: [CH2]S(=O)(=O)C1CCC([N+](=O)[O-])C(C(C)C)C1 + hydrogen atom ([H]), 436